Proton affinities of CCC1CCN(C(C)(C)C)CC1, computed (isolated molecules, 298.15 K, ±2 kJ/mol)

{"ion_formed": "CCC1CC[NH+](C(C)(C)C)CC1", "atom": "N", "proton_affinity_kj_per_mol": 1000.1}